Conformers, calculated (gas phase, atoms numbered as in the SMILES, hydrogens last, ±0.004 eV)

C[C@@H]1CCC[C@@H]2O[C@@H](CCCc3nnsn3)CC[C@@H]2CC1:

conformer	shape	ΔE (eV)
1	O7-C8-C9-C10 -56°; C8-C9-C10-C11 -57°; C9-C10-C11-C12 -55°; C10-C11-C12-N13 108°; C5 on C6 axial; C9 on C8 equatorial; C20 on C19 equatorial	0.000
2	O7-C8-C9-C10 -70°; C8-C9-C10-C11 76°; C9-C10-C11-C12 -179°; C10-C11-C12-N13 -129°; C5 on C6 axial; C9 on C8 equatorial; C20 on C19 equatorial	0.007
3	O7-C8-C9-C10 -178°; C8-C9-C10-C11 54°; C9-C10-C11-C12 53°; C10-C11-C12-N13 -114°; C5 on C6 axial; C9 on C8 equatorial; C20 on C19 equatorial	0.057
4	O7-C8-C9-C10 -175°; C8-C9-C10-C11 177°; C9-C10-C11-C12 -180°; C10-C11-C12-N13 83°; C5 on C6 axial; C9 on C8 equatorial; C20 on C19 equatorial	0.077
5	O7-C8-C9-C10 59°; C8-C9-C10-C11 179°; C9-C10-C11-C12 64°; C10-C11-C12-N13 71°; C5 on C6 axial; C9 on C8 equatorial; C20 on C19 equatorial	0.091

C[C@@H]1CCC[C@@H]2O[C@@H](CCCc3nnsn3)CC[C@H]2CC1:

conformer	shape	ΔE (eV)
1	O7-C8-C9-C10 -56°; C8-C9-C10-C11 -57°; C9-C10-C11-C12 -58°; C10-C11-C12-N13 101°	0.000
2	O7-C8-C9-C10 55°; C8-C9-C10-C11 178°; C9-C10-C11-C12 180°; C10-C11-C12-N13 80°	0.083
3	O7-C8-C9-C10 -72°; C8-C9-C10-C11 70°; C9-C10-C11-C12 64°; C10-C11-C12-N13 45°	0.088
4	O7-C8-C9-C10 -50°; C8-C9-C10-C11 -55°; C9-C10-C11-C12 -59°; C10-C11-C12-N13 100°	0.090
5	O7-C8-C9-C10 -176°; C8-C9-C10-C11 179°; C9-C10-C11-C12 -177°; C10-C11-C12-N13 161°	0.093

C[C@@H]1CCC[C@@H]2O[C@H](CCCc3nnsn3)CC[C@@H]2CC1:

conformer	shape	ΔE (eV)
1	O7-C8-C9-C10 59°; C8-C9-C10-C11 -178°; C9-C10-C11-C12 -64°; C10-C11-C12-N13 98°; C5 on C6 equatorial; C9 on C8 equatorial; C20 on C19 axial	0.000
2	O7-C8-C9-C10 50°; C8-C9-C10-C11 58°; C9-C10-C11-C12 177°; C10-C11-C12-N13 -74°; C5 on C6 equatorial; C9 on C8 equatorial; C20 on C19 axial	0.006
3	O7-C8-C9-C10 63°; C8-C9-C10-C11 -79°; C9-C10-C11-C12 -178°; C10-C11-C12-N13 82°; C5 on C6 equatorial; C9 on C8 equatorial; C20 on C19 axial	0.021
4	O7-C8-C9-C10 176°; C8-C9-C10-C11 -173°; C9-C10-C11-C12 -177°; C10-C11-C12-N13 84°; C5 on C6 equatorial; C9 on C8 equatorial; C20 on C19 axial	0.040
5	O7-C8-C9-C10 -73°; C8-C9-C10-C11 62°; C9-C10-C11-C12 175°; C10-C11-C12-N13 173°; C5 on C6 equatorial; C9 on C8 equatorial; C20 on C19 axial	0.049

C[C@@H]1CCC[C@@H]2O[C@H](CCCc3nnsn3)CC[C@H]2CC1:

conformer	shape	ΔE (eV)
1	O7-C8-C9-C10 52°; C8-C9-C10-C11 54°; C9-C10-C11-C12 58°; C10-C11-C12-N13 70°; C5 on C6 equatorial; C9 on C8 equatorial; C20 on C19 equatorial	0.000
2	O7-C8-C9-C10 60°; C8-C9-C10-C11 -178°; C9-C10-C11-C12 -66°; C10-C11-C12-N13 149°; C5 on C6 equatorial; C9 on C8 equatorial; C20 on C19 equatorial	0.037
3	O7-C8-C9-C10 -59°; C8-C9-C10-C11 179°; C9-C10-C11-C12 63°; C10-C11-C12-N13 63°; C5 on C6 equatorial; C9 on C8 equatorial; C20 on C19 equatorial	0.062
4	O7-C8-C9-C10 -56°; C8-C9-C10-C11 178°; C9-C10-C11-C12 -178°; C10-C11-C12-N13 -77°; C5 on C6 equatorial; C9 on C8 equatorial; C20 on C19 equatorial	0.075
5	O7-C8-C9-C10 64°; C8-C9-C10-C11 -178°; C9-C10-C11-C12 -60°; C10-C11-C12-N13 -61°; C5 on C6 equatorial; C9 on C8 equatorial; C20 on C19 equatorial	0.092

C[C@@H]1CCC[C@@H]2OC[C@@](/C=N\O)(S(=O)(=O)[C@H]3C[C@H](NN)C3)[C@H]12:

conformer	shape	ΔE (eV)
1	C8-C9-C10-N11 34°; C10-N11-O12-H37 180°; C8-C9-S13-O14 177°; C9-S13-C16-C17 81°; C17-C18-N19-N20 -177°; C1 on C2 axial; O7 on C6 axial; C9 on C22 equatorial	0.000
2	C8-C9-C10-N11 -162°; C10-N11-O12-H37 -180°; C8-C9-S13-O14 61°; C9-S13-C16-C17 -179°; C17-C18-N19-N20 -179°; C1 on C2 axial; O7 on C6 axial; C9 on C22 equatorial	0.064
3	C8-C9-C10-N11 -161°; C10-N11-O12-H37 178°; C8-C9-S13-O14 68°; C9-S13-C16-C17 90°; C17-C18-N19-N20 -178°; C1 on C2 axial; O7 on C6 axial; C9 on C22 equatorial	0.089
4	C8-C9-C10-N11 32°; C10-N11-O12-H37 -179°; C8-C9-S13-O14 57°; C9-S13-C16-C17 80°; C17-C18-N19-N20 81°	0.168
5	C8-C9-C10-N11 -165°; C10-N11-O12-H37 178°; C8-C9-S13-O14 153°; C9-S13-C16-C17 169°; C17-C18-N19-N20 -169°; C1 on C2 axial; O7 on C6 axial; C9 on C22 equatorial	0.200

C[C@@H]1CCC[C@@H]2OC[C@](/C=N/O)(S(=O)(=O)[C@H]3C[C@@H](NN)C3)[C@@H]12:

conformer	shape	ΔE (eV)
1	C8-C9-C10-N11 -1°; C10-N11-O12-H37 -179°; C8-C9-S13-O14 -62°; C9-S13-C16-C17 170°; C17-C18-N19-N20 -180°; C1 on C2 equatorial; O7 on C6 equatorial; C9 on C22 equatorial	0.000
2	C8-C9-C10-N11 37°; C10-N11-O12-H37 177°; C8-C9-S13-O14 65°; C9-S13-C16-C17 82°; C17-C18-N19-N20 169°; C1 on C2 equatorial; O7 on C6 equatorial; C9 on C22 equatorial	0.001
3	C8-C9-C10-N11 35°; C10-N11-O12-H37 177°; C8-C9-S13-O14 57°; C9-S13-C16-C17 170°; C17-C18-N19-N20 46°; C1 on C2 equatorial; O7 on C6 equatorial; C9 on C22 equatorial	0.003
4	C8-C9-C10-N11 39°; C10-N11-O12-H37 177°; C8-C9-S13-O14 65°; C9-S13-C16-C17 81°; C17-C18-N19-N20 61°; C1 on C2 equatorial; O7 on C6 equatorial; C9 on C22 equatorial	0.030
5	C8-C9-C10-N11 -27°; C10-N11-O12-H37 152°; C8-C9-S13-O14 -175°; C9-S13-C16-C17 -35°; C17-C18-N19-N20 179°; C1 on C2 equatorial; O7 on C6 equatorial; C9 on C22 equatorial	0.058